## Computed tautomers (isolated molecules, 298.15 K, machine-learned potential, ±1.7 kJ/mol)

| tautomer A | tautomer B | ΔH (A to B) (kJ/mol) | ΔG (A to B) (kJ/mol) |
| --- | --- | --- | --- |
| COC(N)C(=O)NCO | COC(N)=C(O)NCO | 116 | 116 |
| COC(N)C(=O)NCO | COC(N)C(O)=NCO | 66 | 67 |
| COC(N)C(=O)NCO | COC(=N)C(O)NCO | 59 | 60 |